## Isomers (computed, isolated molecules, 298.15 K)

### C4H7FOS (±0.7 kJ/mol)

isomer	enthalpy above the lowest of these (kJ/mol)
C[S@@](=O)[C@@H]1C[C@H]1F	0.0
C[S@@](=O)[C@H]1C[C@@H]1F	1.2
C[S@@](=O)[C@@H]1C[C@@H]1F	12.3
C[S@@](=O)[C@H]1C[C@H]1F	13.7

### C13H22S (±3 kJ/mol)

isomer	enthalpy above the lowest of these (kJ/mol)
C1CC[C@@H]2S[C@@H]3CCC[C@@H]3CC[C@H]2C1	0.0
C(=C\[C@@H]1CCSC1)/C1CCCCCC1	90.3

### C6H12O4S (±2 kJ/mol)

isomer	enthalpy above the lowest of these (kJ/mol)
CCCC(=O)[C@@H](O)S(C)(=O)=O	0.0
C=C[C@@H](O)[C@@H](O)CS(C)(=O)=O	50.2

### C4H5FO2 (±1.4 kJ/mol)

isomer	enthalpy above the lowest of these (kJ/mol)
CC(=O)CC(=O)F	0.0
O=C(F)/C=C/CO	64.7
O=C(/C=C\O)CF	76.7
O=C/C=C/[C@@H](O)F	107.9
C#CCC(O)(O)F	145.7
O=C=C(O)CCF	181.5

### C14H23N3O4 (±1.3 kJ/mol)

isomer	enthalpy above the lowest of these (kJ/mol)
OC[C@@H]([C@@H]1CCOCN1)[C@@H](O)c1n[nH]c2c1CCOCC2	0.0
OC[C@H]([C@@H]1CCOCN1)[C@@H](O)c1n[nH]c2c1CCOCC2	0.4
OC[C@@H]([C@@H]1CCOCN1)[C@H](O)c1n[nH]c2c1CCOCC2	3.4
OC[C@@H]([C@H]1CCOCN1)[C@@H](O)c1n[nH]c2c1CCOCC2	14.3

### C6H10F3NO4S (±3 kJ/mol)

isomer	enthalpy above the lowest of these (kJ/mol)
CO/C(CS(C)(=O)=O)=N/COC(F)(F)F	0.0
CS(=O)(=O)CC[C@@H](CC(F)(F)F)[N+](=O)[O-]	163.6
CS(=O)(=O)CC[C@@H](C[N+](=O)[O-])C(F)(F)F	173.0